# Geometry, computed (gas phase, Å, at the energy minimum)

29
C11H13NO4
C 0.869 -0.258 1.707
O 1.967 -0.727 1.923
C 0.529 0.454 0.424
O -2.158 -1.555 3.319
H 0.212 -0.652 3.705
H 3.076 0.237 0.476
H -1.178 0.543 -4.434
C -3.183 -2.515 3.017
C 0.051 0.310 -2.689
H 1.619 -0.881 -0.841
C 1.700 2.009 -2.441
C 1.209 2.572 -3.615
H -0.468 0.146 0.107
H -0.440 -0.600 -2.368
H -0.723 0.602 2.882
C -0.363 0.949 -3.850
H -3.812 -2.551 3.897
C -1.261 -1.378 2.346
H -2.738 -3.485 2.817
O -1.286 -1.956 1.289
C 1.554 0.200 -0.679
O 2.819 0.716 -0.319
N 0.196 2.068 -4.321
H 0.487 1.528 0.635
H 1.657 3.476 -4.009
H 2.531 2.454 -1.917
C -0.222 -0.360 2.752
C 1.107 0.849 -1.960
H -3.751 -2.194 2.148
SMILES: COC(=O)CC(=O)C[C@H](O)c1ccncc1

22
C8H9F3O2
H 2.136 -3.295 1.322
H -0.222 1.490 -2.386
O -1.657 1.984 0.368
C 0.570 -2.243 0.160
H 0.939 -2.643 -0.772
C 1.275 -2.656 1.436
F -0.416 4.420 0.172
H -0.146 -4.238 0.821
O -0.408 -0.339 1.143
H -1.587 1.172 0.888
C -0.211 1.107 -1.373
H 0.409 2.003 0.470
F -1.265 3.772 -1.697
C -0.039 -0.210 -1.197
H 0.101 -0.842 -2.064
C -0.067 -3.211 1.141
C -0.317 3.516 -0.795
H 1.338 -1.891 2.194
H -0.901 -2.815 1.700
F 0.868 3.695 -1.400
C -0.406 2.102 -0.255
C 0.005 -0.878 0.123
SMILES: O=C(/C=C\[C@H](O)C(F)(F)F)C1CC1

21
C7H7F3O4
F -0.704 0.902 -2.553
C -1.710 -1.526 1.495
C -0.121 0.361 1.161
H -1.219 -3.298 0.467
H 0.376 2.422 -1.022
H -0.038 -1.006 2.745
H -2.504 -0.904 1.886
C -1.998 -2.669 0.877
C 0.517 0.371 -2.522
H -3.018 -3.003 0.765
C -0.313 -1.031 1.687
O 1.189 0.757 1.322
O 2.299 2.681 1.097
F 1.224 0.964 -3.487
O -0.954 1.086 0.702
C 1.287 1.843 -0.882
C 1.629 1.838 0.591
O 1.102 0.497 -1.317
H 2.117 2.306 -1.410
H 0.413 -1.677 1.194
F 0.426 -0.916 -2.795
SMILES: C=CCC(=O)OC(=O)COC(F)(F)F